Tautomeric equilibria, calculated (isolated molecules, 298.15 K, ±3 kJ/mol)

tautomer A                 tautomer B                    ΔH (A to B) (kJ/mol)  ΔG (A to B) (kJ/mol)
O=C(O)c1cnccc1Cc1ncc[nH]1  O=C(O)C1=CNC=CC1=Cc1ncc[nH]1  60                    58
O=C(O)c1cnccc1Cc1ncc[nH]1  O=C(O)C1=CNC=CC1C=C1N=CC=N1   171                   167
O=C(O)c1cnccc1Cc1ncc[nH]1  O=C(O)C1C=NC=CC1=Cc1ncc[nH]1  134                   130
O=C(O)c1cnccc1Cc1ncc[nH]1  OC(O)=c1cnccc1=Cc1ncc[nH]1    175                   173
COC1CC(O)CCC1=O            COC1=C(O)CCC(O)C1             32                    31
COC1CC(O)CCC1=O            COC1CC(O)CC=C1O               41                    39